**Reaction enthalpies from bond strengths (computed, gas phase, 298.15 K, bond dissociation enthalpies in kJ/mol, machine-learned potential, ±2 kJ/mol)**

Nc1ccncc1C=O + chlorine, ClCl → hydrogen chloride, Cl + Nc1ccnc(Cl)c1C=O; broken H-C in Nc1ccncc1C=O 446.3, Cl-Cl in chlorine, ClCl 242.0; formed H-Cl in hydrogen chloride, Cl 431.1, C-Cl in Nc1ccnc(Cl)c1C=O 379.3; ΔH 688.3 - 810.4 = -122.1 kJ/mol